**Computed reaction enthalpies from bond strengths (gas phase, 298.15 K, bond dissociation enthalpies in kcal/mol, machine-learned potential, ±0.5 kcal/mol)**

O=C(C=CCO)C(F)F + C -> CC=CCO + O=CC(F)F; broken C-C in O=C(C=CCO)C(F)F 100.1, C-H in C 104.7; formed C-C in CC=CCO 101.9, C-H in O=CC(F)F 91.7; ΔH 204.8 - 193.6 = 11.2 kcal/mol

C#CC(=O)C1CC1 + Br -> C#CBr + O=CC1CC1; broken C-C in C#CC(=O)C1CC1 115.3, Br-H in Br 87.2; formed C-Br in C#CBr 95.3, C-H in O=CC1CC1 89.6; ΔH 202.5 - 184.9 = 17.6 kcal/mol

CN(C)C1Cc2sccc2CN1 + CCl -> C + CN(C)C1Cc2sccc2C(Cl)N1; broken H-C in CN(C)C1Cc2sccc2CN1 80.8, C-Cl in CCl 83.6; formed H-C in C 104.7, C-Cl in CN(C)C1Cc2sccc2C(Cl)N1 71.0; ΔH 164.4 - 175.7 = -11.3 kcal/mol

NCc1nc(-c2ccccc2)co1 + O -> NO + Cc1nc(-c2ccccc2)co1; broken N-C in NCc1nc(-c2ccccc2)co1 73.3, O-H in O 118.6; formed N-O in NO 63.6, C-H in Cc1nc(-c2ccccc2)co1 90.3; ΔH 191.9 - 153.9 = 38.0 kcal/mol

CSC(=O)CCC#N + Br -> N#CCCC(=O)Br + CS; broken C-S in CSC(=O)CCC#N 75.8, Br-H in Br 87.2; formed C-Br in N#CCCC(=O)Br 69.1, S-H in CS 86.1; ΔH 163.0 - 155.2 = 7.8 kcal/mol

Nc1cncc(Cl)c1 + CCl -> C + Nc1cncc(Cl)c1Cl; broken H-C in Nc1cncc(Cl)c1 114.5, C-Cl in CCl 83.6; formed H-C in C 104.7, C-Cl in Nc1cncc(Cl)c1Cl 97.8; ΔH 198.1 - 202.5 = -4.4 kcal/mol